Heats of reaction (computed, isolated molecules, 298.15 K, ±3 kJ/mol):

reaction                                                                      heat of reaction (kJ/mol)  Gibbs energy of reaction (kJ/mol)
COC1CCC1Cl + chlorine (ClCl) → ClCOC1CCC1Cl + hydrogen chloride (Cl)          -132.5                     -129.3
COC1CCC1Cl + hydrogen ([H][H]) → CCC(CCl)OC                                   -127.6                     -98.0
COC1CCCC1(N)N + chlorine (ClCl) → COC1CC(Cl)CC1(N)N + hydrogen chloride (Cl)  -130.8                     -128.2
COC1CCCC1(N)N + chlorine (ClCl) → COC1(Cl)CCCC1(N)N + hydrogen chloride (Cl)  -151.7                     -146.8
COC1CCCCCO1 + chlorine (ClCl) → COC1CC(Cl)CCCO1 + hydrogen chloride (Cl)      -130.2                     -128.2
COC1CCCCCO1 + chlorine (ClCl) → COC1CCCCC(Cl)O1 + hydrogen chloride (Cl)      -139.2                     -136.2